## Bond dissociation enthalpy by substituent (calculated, gas phase, 298.15 K, machine-learned potential, ±2 kJ/mol)

substituent	molecule	product	bond dissociation enthalpy (kJ/mol)
vinyl	C=CCC(O)CNC(C)=O	[CH2]C=C + CC(=O)NC[CH]O	295
phenyl	CC(=O)NCC(O)Cc1ccccc1	CC(=O)NC[CH]O + [CH2]c1ccccc1	311
ethynyl	C#CCC(O)CNC(C)=O	C#C[CH2] + CC(=O)NC[CH]O	313
mercapto	CC(=O)NCC(O)CS	CC(=O)NC[CH]O + [CH2]S	331
methyl	CCC(O)CNC(C)=O	[CH2]C + CC(=O)NC[CH]O	351
acetoxy	CC(=O)NCC(O)COC(C)=O	CC(=O)NC[CH]O + [CH2]OC(C)=O	356
chloro	CC(=O)NCC(O)CCl	CC(=O)NC[CH]O + [CH2]Cl	356
aminomethyl	CC(=O)NCC(O)CCN	CC(=O)NC[CH]O + [CH2]CN	365

substituent	molecule	product	bond dissociation enthalpy (kJ/mol)
hydroxymethyl	OCc1cc2cccc(Cc3ccccc3)c2[nH]1	OCc1[c]c2cccc(Cc3ccccc3)c2[nH]1 + [H]	501
ethyl	CCc1cc2cccc(Cc3ccccc3)c2[nH]1	CCc1[c]c2cccc(Cc3ccccc3)c2[nH]1 + [H]	501
H	c1ccc(Cc2cccc3cc[nH]c23)cc1	[c]1c[nH]c2c(Cc3ccccc3)cccc12 + [H]	501
vinyl	C=Cc1cc2cccc(Cc3ccccc3)c2[nH]1	C=Cc1[c]c2cccc(Cc3ccccc3)c2[nH]1 + [H]	501
formyl	O=Cc1cc2cccc(Cc3ccccc3)c2[nH]1	O=Cc1[c]c2cccc(Cc3ccccc3)c2[nH]1 + [H]	502
amino	Nc1cc2cccc(Cc3ccccc3)c2[nH]1	Nc1[c]c2cccc(Cc3ccccc3)c2[nH]1 + [H]	503
methoxy	COc1cc2cccc(Cc3ccccc3)c2[nH]1	COc1[c]c2cccc(Cc3ccccc3)c2[nH]1 + [H]	504
cyano	N#Cc1cc2cccc(Cc3ccccc3)c2[nH]1	N#Cc1[c]c2cccc(Cc3ccccc3)c2[nH]1 + [H]	506

substituent	molecule	product	bond dissociation enthalpy (kJ/mol)
tert-butyl	CCNc1cccc(C(C)(C)C)c1	CC[NH] + CC(C)(C)c1c[c]ccc1	419
methyl	CCNc1cccc(C)c1	CC[NH] + Cc1c[c]ccc1	419
benzyl	CCNc1cccc(Cc2ccccc2)c1	CC[NH] + [c]1cccc(Cc2ccccc2)c1	421
hydroxy	CCNc1cccc(O)c1	CC[NH] + Oc1c[c]ccc1	422
bromo	CCNc1cccc(Br)c1	CC[NH] + Brc1c[c]ccc1	423
acetamido	CCNc1cccc(NC(C)=O)c1	CC[NH] + CC(=O)Nc1c[c]ccc1	424
trifluoromethyl	CCNc1cccc(C(F)(F)F)c1	CC[NH] + FC(F)(F)c1c[c]ccc1	426
cyano	CCNc1cccc(C#N)c1	CC[NH] + N#Cc1c[c]ccc1	427